Relaxed molecules, computed positions (Å). Atoms in no particular order

22
C9H11FO
O -0.409 -0.468 0.424
H 3.489 -2.081 -1.047
H 0.777 1.935 -0.068
C 3.429 0.068 -1.056
H -2.732 -1.378 -0.300
C 2.898 -1.202 -0.834
H -0.731 1.257 1.514
C -1.217 0.656 0.741
C -3.322 -0.587 0.158
C 1.613 -1.350 -0.341
C 0.839 -0.222 -0.060
H -3.138 0.955 1.620
F -3.655 0.321 -0.844
H 4.432 0.182 -1.441
C 2.655 1.183 -0.776
H -4.253 -0.999 0.546
H -2.367 -0.570 2.060
C -2.544 0.125 1.237
H 1.188 -2.327 -0.162
H 3.052 2.175 -0.945
C 1.360 1.051 -0.277
H -1.363 1.276 -0.146

SMILES: FCCCOc1ccccc1

29
C12H15NO
C 2.726 -2.606 1.352
H 1.330 -2.251 -0.249
H -2.125 -1.130 -1.726
H 1.151 3.469 -2.313
C 0.985 -1.131 2.938
H 2.391 -1.452 4.514
H -3.266 2.441 -0.945
H -1.041 3.443 -1.219
C -1.600 1.631 -2.163
O -0.475 -0.808 1.131
N 0.605 2.618 -2.334
H 0.292 -0.557 3.535
C 3.034 -2.380 2.686
H -1.265 1.315 -0.002
H 3.947 -2.774 3.107
H -1.489 1.036 -3.060
H -1.137 3.550 -2.974
H 0.935 2.037 -1.574
C 0.684 -1.368 1.600
C -1.032 -1.368 0.007
C -1.644 -0.615 -0.905
C -2.915 1.556 -1.456
H -0.988 -2.449 -0.045
C 2.160 -1.637 3.475
C -0.815 2.909 -2.151
C -1.711 0.853 -0.872
C 1.553 -2.099 0.797
H 3.401 -3.173 0.728
H -3.689 0.938 -1.885

SMILES: NC[C@@H]1C[C@H]1/C=C\Oc1ccccc1

25
C9H13NO2
O -1.932 0.886 0.622
H -2.044 -0.561 -0.639
H -0.344 -2.653 0.014
C 1.974 -1.221 -0.119
C -1.995 2.295 0.555
C 0.712 -0.934 -0.636
H 2.096 -1.939 0.682
C 1.818 0.571 -2.136
C 3.086 -0.585 -0.649
H 0.059 0.914 1.153
H -2.838 2.554 -0.079
H -0.306 0.223 -2.131
H -1.085 0.757 2.499
H 4.074 -0.799 -0.262
C 0.644 -0.018 -1.676
O -1.663 -1.419 -0.862
H -1.700 -1.518 1.742
C -0.880 0.446 1.469
H -2.145 2.724 1.549
C -0.524 -1.577 -0.044
N 3.030 0.309 -1.642
H 0.033 -1.385 2.032
H 1.783 1.289 -2.946
C -0.779 -1.062 1.378
H -1.076 2.704 0.127

SMILES: COCC[C@@H](O)c1ccncc1

18
C7H8O3
H -2.264 2.065 -1.381
C -2.949 1.468 -0.782
O -2.484 -0.895 -0.781
H -3.227 2.057 0.089
H 3.616 -1.595 0.845
C -2.256 0.210 -0.360
C 0.423 -1.142 -0.011
C -0.573 -0.685 1.016
H -3.824 1.218 -1.372
H 2.976 1.123 -0.574
H -0.073 -0.359 1.921
C 3.647 0.396 -0.086
O -1.305 0.466 0.561
O 4.825 0.622 0.061
C 1.710 -1.024 0.175
H 0.039 -1.588 -0.919
C 2.998 -0.850 0.364
H -1.277 -1.484 1.237

SMILES: CC(=O)OCC=C=CC=O

20
C5H12N2Si
H 3.721 -0.986 -1.196
N 1.693 -0.785 -0.763
H 0.410 -2.116 -1.724
H -0.865 1.832 0.672
H 1.177 1.026 0.065
H -4.682 2.395 0.285
H -4.263 1.590 2.501
H 2.095 -2.635 -1.601
C -0.558 -0.153 -0.092
H 3.336 -1.124 0.529
H -1.030 -1.091 -0.344
C 3.082 -0.605 -0.401
Si -3.625 2.046 1.252
H -2.819 3.261 1.542
H 3.287 0.455 -0.273
H 1.037 -2.707 -0.176
N -2.658 0.771 0.608
C 0.772 0.065 -0.237
C -1.397 0.897 0.428
C 1.285 -2.135 -1.077

SMILES: CN(C)/C=C/C=N/[SiH3]

24
C11H11NO
C -0.062 -0.717 -0.540
H 0.631 1.454 1.027
C -0.047 -3.005 -1.331
C 0.268 -1.181 0.735
O -0.764 1.043 -1.938
H -0.483 -1.296 -2.549
H -0.827 3.288 -0.928
C -0.289 0.715 -0.861
C 0.074 1.743 0.147
C -0.315 5.360 0.714
C 0.433 -2.535 0.982
H 0.685 -2.878 1.977
C 0.279 -3.466 -0.048
H 0.055 -5.440 -0.472
C -0.219 -1.656 -1.565
H -0.883 5.652 -0.160
H 0.396 -5.115 1.132
C -0.271 3.028 -0.034
H -0.162 -3.717 -2.138
H 0.379 -0.493 1.560
H 0.624 3.813 1.782
C 0.056 4.087 0.899
N 0.500 -4.816 0.178
H -0.061 6.131 1.425

SMILES: C=C/C=C/C(=O)c1ccc(N)cc1